**Bonds broken and formed, calculated (isolated molecules, 298.15 K, bond dissociation enthalpies in kJ/mol, ±2 kJ/mol)**

[C-]#[N+]Cc1ccncc1 + water, O → [C-]#[N+]CO + pyridine, c1ccncc1
Broken: C-C in [C-]#[N+]Cc1ccncc1 394.2, O-H in water, O 496.4
Formed: C-O in [C-]#[N+]CO 370.8, C-H in pyridine, c1ccncc1 468.2
ΔH = 890.6 - 839.0 = 51.6 kJ/mol